A relaxed molecule: computed positions (Å); atoms in no particular order

atom x y z
C1 -2.907 0.740 0.601
H2 3.312 -1.890 -1.728
C3 -2.873 0.320 -0.849
H4 -3.697 1.480 0.722
C5 0.824 -2.342 -0.981
H6 2.690 -0.505 -2.651
C7 0.843 2.183 2.104
H8 2.634 0.119 2.390
C9 1.286 -2.283 -2.451
C10 2.415 -1.331 -2.000
H11 1.789 2.545 2.484
H12 1.306 -3.160 -0.443
H13 1.569 -3.215 -2.935
H14 -0.246 -2.354 -0.778
C15 1.578 -1.006 -0.738
H16 3.211 -1.377 0.671
C17 -1.487 2.548 1.614
H18 -4.030 -0.096 -2.253
C19 -0.272 3.007 2.115
O20 -1.896 0.078 -1.507
H21 -2.354 3.196 1.618
H22 -0.197 4.012 2.509
O23 -4.125 0.206 -1.341
C24 -1.595 1.252 1.122
C25 -0.472 0.428 1.124
H26 -0.557 -0.588 0.765
H27 0.555 -1.763 -3.066
C28 1.961 0.035 1.543
H29 0.902 -0.178 -0.950
C30 2.299 -0.800 0.547
H31 -3.229 -0.144 1.158
C32 0.762 0.885 1.586

Bonds of each atom but hydrogen, with their lengths:
C1: C3 1.510, H4 1.089, C24 1.502, H31 1.093
C3: C1 1.510, O20 1.203, O23 1.350
C5: C9 1.542, H12 1.091, H14 1.089, C15 1.553
C7: H11 1.082, C19 1.386, C32 1.400
C9: C5 1.542, C10 1.544, H13 1.088, H27 1.088
C10: H2 1.091, H6 1.087, C9 1.544, C15 1.549
C15: C5 1.553, C10 1.549, H29 1.090, C30 1.488
C17: C19 1.392, H21 1.082, C24 1.390
C19: C7 1.386, C17 1.392, H22 1.082
O20: C3 1.203
O23: C3 1.350, H18 0.965
C24: C1 1.502, C17 1.390, C25 1.393
C25: C24 1.393, H26 1.081, C32 1.395
C28: H8 1.085, C30 1.343, C32 1.470
C30: C15 1.488, H16 1.086, C28 1.343
C32: C7 1.400, C25 1.395, C28 1.470

Double bonds: C3=O20, C28=C30
Aromatic bonds: C7:C19, C7:C32, C17:C19, C17:C24, C24:C25, C25:C32

C28=C30 Z: C32 and C15 on the same side

SMILES: O=C(O)Cc1cccc(/C=C\C2CCC2)c1

Atoms in the order of the SMILES: O20, C3, O23, C1, C24, C17, C19, C7, C32, C28, C30, C15, C10, C9, C5, C25